Computed forces (nN, ±0.014) and positions (pm), distorted molecules. Atoms in the order of the SMILES, hydrogens last

## C=C[C@H](CC(=O)O)N=C=O

Energy above the relaxed shape: 254 zJ

Forces:
C1 0.019 -0.028 0.046
C2 0.051 0.023 -0.133
C3 0.288 0.229 0.338
C4 1.853 1.307 -1.320
C5 5.456 3.165 0.385
O6 -1.745 -1.109 0.679
O7 -11.673 -6.418 -4.388
N8 -0.048 -0.107 -0.108
C9 0.067 0.085 0.138
O10 -0.021 -0.057 -0.076
H11 -0.020 0.011 -0.031
H12 0.013 0.029 0.020
H13 -0.016 -0.004 -0.011
H14 -0.023 0.014 -0.036
H15 0.072 0.000 -0.091
H16 0.066 0.072 -0.134
H17 5.662 2.785 4.721

Positions:
C1 172.0 229.7 9.4
C2 152.6 101.0 36.7
C3 41.4 20.1 -22.9
C4 -58.6 -20.9 84.5
C5 -179.5 -88.5 25.8
O6 -208.1 -90.5 -91.0
O7 -232.6 -134.2 134.4
N8 97.7 -99.4 -84.1
C9 63.6 -163.1 -181.1
O10 43.0 -233.1 -272.2
H11 108.6 282.4 -60.6
H12 251.8 285.5 56.0
H13 217.6 48.6 105.8
H14 -10.3 79.3 -98.4
H15 -93.2 67.4 138.6
H16 -12.1 -87.3 157.4
H17 -331.1 -185.1 75.4

## O=S(=O)(OCCO)c1ccccc1

Energy above the relaxed shape: 471 zJ

Forces:
O1 0.074 0.232 0.103
S2 -0.454 -1.012 -0.403
O3 -0.296 0.215 -0.274
O4 0.096 0.163 -0.158
C5 0.005 0.030 0.093
C6 0.003 -0.003 -0.024
O7 -0.023 -0.012 -0.009
C8 7.387 4.603 7.475
C9 1.689 0.956 1.631
C10 0.083 0.181 0.086
C11 -0.756 2.409 -0.958
C12 -4.433 10.964 -5.289
C13 -5.204 -24.163 -4.051
H14 -0.011 -0.002 -0.010
H15 -0.009 0.014 0.003
H16 0.004 0.003 -0.002
H17 0.001 0.006 -0.003
H18 0.001 0.014 0.026
H19 0.083 0.343 0.065
H20 -0.020 -0.039 -0.016
H21 0.077 0.339 0.056
H22 0.303 -0.736 0.369
H23 1.401 5.494 1.293

Positions:
O1 110.3 -249.5 -110.7
S2 96.8 -138.2 -24.0
O3 209.8 -87.8 47.9
O4 -15.3 -180.8 78.0
C5 -59.1 -89.7 182.3
C6 24.4 -98.2 308.4
O7 138.8 -16.4 308.0
C8 23.6 -4.4 -110.7
C9 60.9 126.2 -80.2
C10 0.8 230.9 -149.1
C11 -94.7 204.4 -246.6
C12 -130.8 73.2 -276.3
C13 -64.0 -1.5 -201.6
H14 -160.8 -122.2 202.2
H15 -60.8 12.3 143.7
H16 -37.8 -63.3 390.8
H17 49.1 -203.2 327.1
H18 193.3 -42.3 232.9
H19 136.1 144.2 -4.8
H20 29.0 332.8 -126.9
H21 -140.7 286.2 -300.1
H22 -204.4 53.3 -352.7
H23 -97.0 -134.9 -230.8

## CC(=O)NCOCOCOC(C)=O

Energy above the relaxed shape: 399 zJ

Forces:
C1 -0.030 -0.046 -0.019
C2 0.021 -0.106 -0.016
O3 -0.041 0.093 0.017
N4 0.055 -0.027 0.024
C5 0.046 -0.014 -0.079
O6 -0.037 0.048 0.099
C7 0.080 -0.129 -0.051
O8 -0.173 0.044 0.147
C9 0.310 -0.028 -0.957
O10 -3.157 -1.426 0.281
C11 -6.029 -3.958 -7.858
C12 -0.882 -0.567 -0.818
O13 9.888 5.972 9.128
H14 0.002 0.005 -0.004
H15 0.026 0.041 0.026
H16 -0.005 0.005 -0.009
H17 -0.033 0.034 -0.004
H18 -0.007 0.008 0.005
H19 -0.015 0.007 0.011
H20 0.021 -0.010 0.001
H21 0.024 0.023 0.008
H22 -0.055 -0.028 0.144
H23 -0.081 0.014 0.139
H24 0.055 -0.090 -0.118
H25 -0.008 0.114 -0.151
H26 0.027 0.017 0.053

Positions:
C1 452.1 27.3 -175.4
C2 302.2 43.5 -173.3
O3 248.1 152.3 -175.3
N4 231.4 -73.6 -173.2
C5 88.0 -78.1 -173.0
O6 34.2 -99.1 -43.8
C7 19.0 19.2 30.0
O8 -91.6 94.6 -14.1
C9 -213.2 34.3 11.6
O10 -237.8 44.7 153.1
C11 -356.0 -5.9 192.8
C12 -373.4 6.8 341.1
O13 -459.5 -69.0 93.7
H14 484.7 -65.1 -128.0
H15 497.0 112.4 -125.4
H16 485.8 26.7 -279.0
H17 281.8 -159.8 -162.2
H18 51.7 15.2 -215.5
H19 55.0 -162.5 -232.8
H20 5.7 -11.4 133.6
H21 104.6 85.1 18.4
H22 -289.9 88.9 -42.3
H23 -214.1 -71.1 -15.9
H24 -295.7 -50.0 391.9
H25 -363.0 110.8 370.8
H26 -471.2 -30.9 369.0